Enthalpies of isomers, computed (gas phase, 298.15 K):

**C9H14N2 (±2 kJ/mol)**

isomer: ΔH relative to the lowest isomer listed (kJ/mol)
C=CCc1cc(C(C)C)n[nH]1: 115.0
Cc1ccc(C(C)(C)C)nn1: 97.0
CCc1ccc(N(C)C)cn1: 75.8
N#C[C@@H]1CCC[C@@H]2CCN[C@@H]21: 44.4
CCc1cccc(N(C)C)n1: 43.4
Cc1cc(N)cc([C@@H](C)N)c1: 0.0

**C6H9N3O2 (±2 kJ/mol)**

CC(C)n1cnc([N+](=O)[O-])c1: 197.0
CC(=O)COc1nnc(C)[nH]1: 0.0

**C8H9FO2 (±2 kJ/mol)**

COOCc1ccc(F)cc1: 248.0
C[C@@H](OO)c1ccc(F)cc1: 203.1
F[C@@H](Cc1ccco1)[C@@H]1CO1: 135.8
C=C/C=C(\CF)C(=O)C(C)=O: 92.6
O=C[C@@H](CF)Cc1ccco1: 51.2
O=CC[C@@H](CF)c1ccco1: 49.3
O=CC[C@@H](F)Cc1ccco1: 37.6
COCOc1cccc(F)c1: 30.9
COc1cccc(OCF)c1: 24.3
OCCOc1cccc(F)c1: 7.8
C=C/C=C(\CC(C)=O)C(=O)F: 0.9
OCc1cccc(OCF)c1: 0.0

**C5H8N2O2 (±0.8 kJ/mol)**

N/C=C/C(=O)CC(N)=O: 19.9
N/C=C\C(=O)CC(N)=O: 0.0

**C5H7NO3S (±1.9 kJ/mol)**

C[S@@](=O)C[C@](O)(C#N)C=O: 148.8
CC(=O)O[C@@](O)(C#N)CS: 0.0

**C6H13NSi (±1.5 kJ/mol)**

NC/C=C(\[SiH3])C1CC1: 124.1
CC(C)/C=C/C=N/[SiH3]: 0.0

**C8H14N2O (±2 kJ/mol)**

CC(C)c1cc(N(C)C)no1: 136.8
CC(C)c1cc(N(C)C)on1: 134.9
CC(C)c1nc(N(C)C)co1: 43.1
CC(C)c1coc(N(C)C)n1: 30.4
CC(C)(C)c1nc(CN)co1: 0.5
CC(C)(C)c1coc(CN)n1: 0.0

**C5H11FOSi (±1.5 kJ/mol)**

CC(=O)CC[SiH2]CF: 188.6
C[Si](C)(C)[C@@H]1O[C@@H]1F: 181.0
FCCO[SiH2]C1CC1: 178.9
CC(=O)C[SiH2]CCF: 154.6
C[Si](C)(C)O/C=C\F: 44.5
C[Si](C)(C)CC(=O)F: 0.0